## Bond dissociation enthalpies of CSc1ccc(C(=O)O)cc1C=O, calculated (isolated molecules, 298.15 K, ±0.6 kcal/mol)

bond  radicals formed                                  bond dissociation enthalpy (kcal/mol)
C-S   methyl radical ([CH3]) + O=Cc1cc(C(=O)O)ccc1[S]  68.2
C-S   C[S] + O=Cc1[c]ccc(C(=O)O)c1                     86.2
C-C   CSc1cc[c]cc1C=O + O=[C]O                         107.7
C-O   CSc1ccc([C]=O)cc1C=O + hydroxyl radical ([OH])   109.9
C-C   CSc1[c]cc(C(=O)O)cc1 + formyl radical ([CH]=O)   96.3
C-H   [CH2]Sc1ccc(C(=O)O)cc1C=O + hydrogen atom ([H])  94.9
C-H   CSc1[c]cc(C(=O)O)cc1C=O + hydrogen atom ([H])    112.1
C-H   CSc1c[c]c(C(=O)O)cc1C=O + hydrogen atom ([H])    114.2
O-H   CSc1ccc(C([O])=O)cc1C=O + hydrogen atom ([H])    110.1
C-H   CSc1ccc(C(=O)O)[c]c1C=O + hydrogen atom ([H])    115.9
C-H   CSc1ccc(C(=O)O)cc1[C]=O + hydrogen atom ([H])    89.6